## Bond lengths and angles, calculated (isolated molecules, atoms numbered as in the SMILES, hydrogens last)

### COC(=O)c1cnncc1C

{"bond": "C1-O2", "length_angstrom": 1.433}
{"bond": "O2-C3", "length_angstrom": 1.339}
{"bond": "C3=O4", "length_angstrom": 1.206}
{"bond": "C3-C5", "length_angstrom": 1.489}
{"bond": "C5:C6", "length_angstrom": 1.400}
{"bond": "C6:N7", "length_angstrom": 1.327}
{"bond": "N7:N8", "length_angstrom": 1.334}
{"bond": "N8:C9", "length_angstrom": 1.326}
{"bond": "C9:C10", "length_angstrom": 1.401}
{"bond": "C10-C11", "length_angstrom": 1.497}
{"bond": "C10:C5", "length_angstrom": 1.389}
{"bond": "C1-H12", "length_angstrom": 1.086}
{"bond": "C1-H13", "length_angstrom": 1.086}
{"bond": "C1-H14", "length_angstrom": 1.083}
{"bond": "C6-H15", "length_angstrom": 1.079}
{"bond": "C9-H16", "length_angstrom": 1.082}
{"bond": "C11-H17", "length_angstrom": 1.088}
{"bond": "C11-H18", "length_angstrom": 1.087}
{"bond": "C11-H19", "length_angstrom": 1.088}

{"angle": "C1-O2-C3", "value_degrees": 114.4}
{"angle": "O2-C3-O4", "value_degrees": 123.5}
{"angle": "O2-C3-C5", "value_degrees": 111.9}
{"angle": "O4-C3-C5", "value_degrees": 124.6}
{"angle": "C3-C5-C6", "value_degrees": 120.6}
{"angle": "C3-C5-C10", "value_degrees": 122.0}
{"angle": "C6-C5-C10", "value_degrees": 117.4}
{"angle": "C5-C6-N7", "value_degrees": 124.4}
{"angle": "C6-N7-N8", "value_degrees": 118.6}
{"angle": "N7-N8-C9", "value_degrees": 119.3}
{"angle": "N8-C9-C10", "value_degrees": 125.5}
{"angle": "C9-C10-C11", "value_degrees": 119.6}
{"angle": "C9-C10-C5", "value_degrees": 114.7}
{"angle": "C11-C10-C5", "value_degrees": 125.7}

### Cc1nnccc1NC(=O)[C@@H]1CCS[C@@H]([C@@H]([C@@H](O)Cl)[Si](C)(C)C)C1

{"bond": "C1-C2", "length_angstrom": 1.499}
{"bond": "C2:N3", "length_angstrom": 1.327}
{"bond": "N3:N4", "length_angstrom": 1.335}
{"bond": "N4:C5", "length_angstrom": 1.326}
{"bond": "C5:C6", "length_angstrom": 1.394}
{"bond": "C6:C7", "length_angstrom": 1.380}
{"bond": "C7-N8", "length_angstrom": 1.395}
{"bond": "N8-C9", "length_angstrom": 1.373}
{"bond": "C9=O10", "length_angstrom": 1.215}
{"bond": "C9-C11", "length_angstrom": 1.532}
{"bond": "C11-C12", "length_angstrom": 1.530}
{"bond": "C12-C13", "length_angstrom": 1.522}
{"bond": "C13-S14", "length_angstrom": 1.810}
{"bond": "S14-C15", "length_angstrom": 1.820}
{"bond": "C15-C16", "length_angstrom": 1.536}
{"bond": "C16-C17", "length_angstrom": 1.523}
{"bond": "C17-O18", "length_angstrom": 1.384}
{"bond": "C17-Cl19", "length_angstrom": 1.831}
{"bond": "C16-Si20", "length_angstrom": 1.929}
{"bond": "Si20-C21", "length_angstrom": 1.872}
{"bond": "Si20-C22", "length_angstrom": 1.870}
{"bond": "Si20-C23", "length_angstrom": 1.864}
{"bond": "C15-C24", "length_angstrom": 1.525}
{"bond": "C7:C2", "length_angstrom": 1.412}
{"bond": "C24-C11", "length_angstrom": 1.533}
{"bond": "C1-H25", "length_angstrom": 1.093}
{"bond": "C1-H26", "length_angstrom": 1.093}
{"bond": "C1-H27", "length_angstrom": 1.086}
{"bond": "C5-H28", "length_angstrom": 1.081}
{"bond": "C6-H29", "length_angstrom": 1.076}
{"bond": "N8-H30", "length_angstrom": 1.004}
{"bond": "C11-H31", "length_angstrom": 1.095}
{"bond": "C12-H32", "length_angstrom": 1.089}
{"bond": "C12-H33", "length_angstrom": 1.091}
{"bond": "C13-H34", "length_angstrom": 1.090}
{"bond": "C13-H35", "length_angstrom": 1.089}
{"bond": "C15-H36", "length_angstrom": 1.094}
{"bond": "C16-H37", "length_angstrom": 1.100}
{"bond": "C17-H38", "length_angstrom": 1.086}
{"bond": "O18-H39", "length_angstrom": 0.962}
{"bond": "C21-H40", "length_angstrom": 1.092}
{"bond": "C21-H41", "length_angstrom": 1.089}
{"bond": "C21-H42", "length_angstrom": 1.092}
{"bond": "C22-H43", "length_angstrom": 1.093}
{"bond": "C22-H44", "length_angstrom": 1.089}
{"bond": "C22-H45", "length_angstrom": 1.091}
{"bond": "C23-H46", "length_angstrom": 1.092}
{"bond": "C23-H47", "length_angstrom": 1.090}
{"bond": "C23-H48", "length_angstrom": 1.090}
{"bond": "C24-H49", "length_angstrom": 1.096}
{"bond": "C24-H50", "length_angstrom": 1.089}

{"angle": "C1-C2-N3", "value_degrees": 116.0}
{"angle": "C1-C2-C7", "value_degrees": 121.5}
{"angle": "N3-C2-C7", "value_degrees": 122.5}
{"angle": "C2-N3-N4", "value_degrees": 120.8}
{"angle": "N3-N4-C5", "value_degrees": 118.4}
{"angle": "N4-C5-C6", "value_degrees": 124.8}
{"angle": "C5-C6-C7", "value_degrees": 116.4}
{"angle": "C6-C7-N8", "value_degrees": 125.2}
{"angle": "C6-C7-C2", "value_degrees": 117.2}
{"angle": "N8-C7-C2", "value_degrees": 117.6}
{"angle": "C7-N8-C9", "value_degrees": 127.7}
{"angle": "N8-C9-O10", "value_degrees": 122.8}
{"angle": "N8-C9-C11", "value_degrees": 115.3}
{"angle": "O10-C9-C11", "value_degrees": 121.9}

### OC[C@@]1(/N=C/c2c[nH]nn2)NC[C@@H](Cl)[C@H]1S

{"bond": "O1-C2", "length_angstrom": 1.413}
{"bond": "C2-C3", "length_angstrom": 1.531}
{"bond": "C3-N4", "length_angstrom": 1.463}
{"bond": "N4=C5", "length_angstrom": 1.272}
{"bond": "C5-C6", "length_angstrom": 1.455}
{"bond": "C6:C7", "length_angstrom": 1.375}
{"bond": "C7:N8", "length_angstrom": 1.345}
{"bond": "N8:N9", "length_angstrom": 1.345}
{"bond": "N9:N10", "length_angstrom": 1.298}
{"bond": "C3-N11", "length_angstrom": 1.459}
{"bond": "N11-C12", "length_angstrom": 1.459}
{"bond": "C12-C13", "length_angstrom": 1.525}
{"bond": "C13-Cl14", "length_angstrom": 1.798}
{"bond": "C13-C15", "length_angstrom": 1.526}
{"bond": "C15-S16", "length_angstrom": 1.801}
{"bond": "C15-C3", "length_angstrom": 1.575}
{"bond": "N10:C6", "length_angstrom": 1.365}
{"bond": "O1-H17", "length_angstrom": 0.961}
{"bond": "C2-H18", "length_angstrom": 1.089}
{"bond": "C2-H19", "length_angstrom": 1.090}
{"bond": "C5-H20", "length_angstrom": 1.090}
{"bond": "C7-H21", "length_angstrom": 1.073}
{"bond": "N8-H22", "length_angstrom": 1.004}
{"bond": "N11-H23", "length_angstrom": 1.013}
{"bond": "C12-H24", "length_angstrom": 1.086}
{"bond": "C12-H25", "length_angstrom": 1.094}
{"bond": "C13-H26", "length_angstrom": 1.085}
{"bond": "C15-H27", "length_angstrom": 1.093}
{"bond": "S16-H28", "length_angstrom": 1.339}

{"angle": "O1-C2-C3", "value_degrees": 113.7}
{"angle": "C2-C3-N4", "value_degrees": 104.8}
{"angle": "C2-C3-N11", "value_degrees": 110.1}
{"angle": "C2-C3-C15", "value_degrees": 116.5}
{"angle": "N4-C3-N11", "value_degrees": 115.4}
{"angle": "N4-C3-C15", "value_degrees": 104.9}
{"angle": "N11-C3-C15", "value_degrees": 105.5}
{"angle": "C3-N4-C5", "value_degrees": 118.3}
{"angle": "N4-C5-C6", "value_degrees": 120.4}
{"angle": "C5-C6-C7", "value_degrees": 130.2}
{"angle": "C5-C6-N10", "value_degrees": 121.4}
{"angle": "C7-C6-N10", "value_degrees": 108.4}
{"angle": "C6-C7-N8", "value_degrees": 103.6}
{"angle": "C7-N8-N9", "value_degrees": 111.9}

### CO[C@@H]1CCC[C@@H]1S(=O)(=O)NCS(=O)(=O)c1n[nH]cc1CO

{"bond": "C1-O2", "length_angstrom": 1.417}
{"bond": "O2-C3", "length_angstrom": 1.410}
{"bond": "C3-C4", "length_angstrom": 1.527}
{"bond": "C4-C5", "length_angstrom": 1.542}
{"bond": "C5-C6", "length_angstrom": 1.543}
{"bond": "C6-C7", "length_angstrom": 1.532}
{"bond": "C7-S8", "length_angstrom": 1.782}
{"bond": "S8=O9", "length_angstrom": 1.427}
{"bond": "S8=O10", "length_angstrom": 1.430}
{"bond": "S8-N11", "length_angstrom": 1.634}
{"bond": "N11-C12", "length_angstrom": 1.422}
{"bond": "C12-S13", "length_angstrom": 1.794}
{"bond": "S13=O14", "length_angstrom": 1.431}
{"bond": "S13=O15", "length_angstrom": 1.443}
{"bond": "S13-C16", "length_angstrom": 1.756}
{"bond": "C16:N17", "length_angstrom": 1.328}
{"bond": "N17:N18", "length_angstrom": 1.339}
{"bond": "N18:C19", "length_angstrom": 1.354}
{"bond": "C19:C20", "length_angstrom": 1.377}
{"bond": "C20-C21", "length_angstrom": 1.498}
{"bond": "C21-O22", "length_angstrom": 1.415}
{"bond": "C7-C3", "length_angstrom": 1.541}
{"bond": "C20:C16", "length_angstrom": 1.412}
{"bond": "C1-H23", "length_angstrom": 1.088}
{"bond": "C1-H24", "length_angstrom": 1.091}
{"bond": "C1-H25", "length_angstrom": 1.093}
{"bond": "C3-H26", "length_angstrom": 1.097}
{"bond": "C4-H27", "length_angstrom": 1.087}
{"bond": "C4-H28", "length_angstrom": 1.088}
{"bond": "C5-H29", "length_angstrom": 1.088}
{"bond": "C5-H30", "length_angstrom": 1.087}
{"bond": "C6-H31", "length_angstrom": 1.088}
{"bond": "C6-H32", "length_angstrom": 1.091}
{"bond": "C7-H33", "length_angstrom": 1.090}
{"bond": "N11-H34", "length_angstrom": 1.008}
{"bond": "C12-H35", "length_angstrom": 1.088}
{"bond": "C12-H36", "length_angstrom": 1.090}
{"bond": "N18-H37", "length_angstrom": 1.004}
{"bond": "C19-H38", "length_angstrom": 1.076}
{"bond": "C21-H39", "length_angstrom": 1.093}
{"bond": "C21-H40", "length_angstrom": 1.088}
{"bond": "O22-H41", "length_angstrom": 0.965}

{"angle": "C1-O2-C3", "value_degrees": 111.9}
{"angle": "O2-C3-C4", "value_degrees": 111.4}
{"angle": "O2-C3-C7", "value_degrees": 116.0}
{"angle": "C4-C3-C7", "value_degrees": 105.6}
{"angle": "C3-C4-C5", "value_degrees": 105.7}
{"angle": "C4-C5-C6", "value_degrees": 106.1}
{"angle": "C5-C6-C7", "value_degrees": 105.6}
{"angle": "C6-C7-S8", "value_degrees": 109.7}
{"angle": "C6-C7-C3", "value_degrees": 101.8}
{"angle": "S8-C7-C3", "value_degrees": 113.9}
{"angle": "C7-S8-O9", "value_degrees": 108.5}
{"angle": "C7-S8-O10", "value_degrees": 107.5}
{"angle": "C7-S8-N11", "value_degrees": 106.0}
{"angle": "O9-S8-O10", "value_degrees": 120.9}

### C[C@@]1(B(O)O)CO[C@@H](Cc2ncco2)N[C@@H]1/C=N/c1c[nH]nn1

{"bond": "C1-C2", "length_angstrom": 1.532}
{"bond": "C2-B3", "length_angstrom": 1.600}
{"bond": "B3-O4", "length_angstrom": 1.367}
{"bond": "B3-O5", "length_angstrom": 1.354}
{"bond": "C2-C6", "length_angstrom": 1.555}
{"bond": "C6-O7", "length_angstrom": 1.426}
{"bond": "O7-C8", "length_angstrom": 1.406}
{"bond": "C8-C9", "length_angstrom": 1.521}
{"bond": "C9-C10", "length_angstrom": 1.482}
{"bond": "C10:N11", "length_angstrom": 1.293}
{"bond": "N11:C12", "length_angstrom": 1.392}
{"bond": "C12:C13", "length_angstrom": 1.348}
{"bond": "C13:O14", "length_angstrom": 1.367}
{"bond": "C8-N15", "length_angstrom": 1.461}
{"bond": "N15-C16", "length_angstrom": 1.459}
{"bond": "C16-C17", "length_angstrom": 1.497}
{"bond": "C17=N18", "length_angstrom": 1.275}
{"bond": "N18-C19", "length_angstrom": 1.395}
{"bond": "C19:C20", "length_angstrom": 1.373}
{"bond": "C20:N21", "length_angstrom": 1.349}
{"bond": "N21:N22", "length_angstrom": 1.342}
{"bond": "N22:N23", "length_angstrom": 1.299}
{"bond": "C16-C2", "length_angstrom": 1.543}
{"bond": "N23:C19", "length_angstrom": 1.365}
{"bond": "O14:C10", "length_angstrom": 1.354}
{"bond": "C1-H24", "length_angstrom": 1.093}
{"bond": "C1-H25", "length_angstrom": 1.089}
{"bond": "C1-H26", "length_angstrom": 1.090}
{"bond": "O4-H27", "length_angstrom": 0.960}
{"bond": "O5-H28", "length_angstrom": 0.976}
{"bond": "C6-H29", "length_angstrom": 1.090}
{"bond": "C6-H30", "length_angstrom": 1.095}
{"bond": "C8-H31", "length_angstrom": 1.098}
{"bond": "C9-H32", "length_angstrom": 1.088}
{"bond": "C9-H33", "length_angstrom": 1.089}
{"bond": "C12-H34", "length_angstrom": 1.074}
{"bond": "C13-H35", "length_angstrom": 1.072}
{"bond": "N15-H36", "length_angstrom": 1.013}
{"bond": "C16-H37", "length_angstrom": 1.101}
{"bond": "C17-H38", "length_angstrom": 1.090}
{"bond": "C20-H39", "length_angstrom": 1.073}
{"bond": "N21-H40", "length_angstrom": 1.004}

{"angle": "C1-C2-B3", "value_degrees": 109.4}
{"angle": "C1-C2-C6", "value_degrees": 107.7}
{"angle": "C1-C2-C16", "value_degrees": 111.7}
{"angle": "B3-C2-C6", "value_degrees": 110.8}
{"angle": "B3-C2-C16", "value_degrees": 111.9}
{"angle": "C6-C2-C16", "value_degrees": 105.3}
{"angle": "C2-B3-O4", "value_degrees": 116.4}
{"angle": "C2-B3-O5", "value_degrees": 124.4}
{"angle": "O4-B3-O5", "value_degrees": 119.3}
{"angle": "C2-C6-O7", "value_degrees": 112.7}
{"angle": "C6-O7-C8", "value_degrees": 111.0}
{"angle": "O7-C8-C9", "value_degrees": 107.1}
{"angle": "O7-C8-N15", "value_degrees": 111.7}
{"angle": "C9-C8-N15", "value_degrees": 111.3}